## Computed conformers (isolated molecules, atoms numbered as in the SMILES, hydrogens last, ±0.1 kcal/mol)

### C#CCCC(=O)O[C@H](C=C)[S@@](C)=O

conformer	shape	energy above the lowest (kcal/mol)
1	C2-C3-C4-C5 58°; C3-C4-C5-O6 -141°; C4-C5-O7-C8 180°; C5-O7-C8-C9 -147°; O7-C8-C9-C10 4°	0.00
2	C2-C3-C4-C5 -180°; C3-C4-C5-O6 4°; C4-C5-O7-C8 -179°; C5-O7-C8-C9 -142°; O7-C8-C9-C10 4°	0.09
3	C2-C3-C4-C5 66°; C3-C4-C5-O6 45°; C4-C5-O7-C8 -179°; C5-O7-C8-C9 -102°; O7-C8-C9-C10 6°	0.40
4	C2-C3-C4-C5 69°; C3-C4-C5-O6 29°; C4-C5-O7-C8 -177°; C5-O7-C8-C9 -144°; O7-C8-C9-C10 5°	0.51

### C#CCCC(=O)O[C@H](C=C)[Si](C)(C)C

conformer	shape	energy above the lowest (kcal/mol)
1	C2-C3-C4-C5 -69°; C3-C4-C5-O6 -33°; C4-C5-O7-C8 177°; C5-O7-C8-C9 -137°; O7-C8-C9-C10 -9°	0.00
2	C2-C3-C4-C5 -67°; C3-C4-C5-O6 -55°; C4-C5-O7-C8 179°; C5-O7-C8-C9 -144°; O7-C8-C9-C10 -10°	0.01
3	C2-C3-C4-C5 -179°; C3-C4-C5-O6 1°; C4-C5-O7-C8 179°; C5-O7-C8-C9 -88°; O7-C8-C9-C10 -12°	0.13
4	C2-C3-C4-C5 -180°; C3-C4-C5-O6 -2°; C4-C5-O7-C8 180°; C5-O7-C8-C9 -137°; O7-C8-C9-C10 -9°	0.20
5	C2-C3-C4-C5 65°; C3-C4-C5-O6 52°; C4-C5-O7-C8 179°; C5-O7-C8-C9 -117°; O7-C8-C9-C10 -5°	0.86